# Bond lengths and angles of COC(CC1CCC1)(OC)c1cccs1 (computed, isolated molecules, atoms numbered as in the SMILES, hydrogens last)

bond	length (Å)
C1-O2	1.417
O2-C3	1.411
C3-C4	1.526
C4-C5	1.514
C5-C6	1.548
C6-C7	1.544
C7-C8	1.544
C3-O9	1.409
O9-C10	1.420
C3-C11	1.508
C11:C12	1.368
C12:C13	1.420
C13:C14	1.367
C14:S15	1.710
C8-C5	1.545
S15:C11	1.714
C1-H16	1.090
C1-H17	1.092
C1-H18	1.086
C4-H19	1.092
C4-H20	1.092
C5-H21	1.093
C6-H22	1.088
C6-H23	1.091
C7-H24	1.087
C7-H25	1.089
C8-H26	1.091
C8-H27	1.089
C10-H28	1.091
C10-H29	1.090
C10-H30	1.086
C12-H31	1.080
C13-H32	1.079
C14-H33	1.077

angle	value (degrees)
C1-O2-C3	115.2
O2-C3-C4	112.7
O2-C3-O9	111.3
O2-C3-C11	105.0
C4-C3-O9	105.0
C4-C3-C11	111.5
O9-C3-C11	111.5
C3-C4-C5	114.1
C4-C5-C6	120.4
C4-C5-C8	117.8
C6-C5-C8	87.8
C5-C6-C7	88.1
C6-C7-C8	88.0
C7-C8-C5	88.3